**Calculated proton affinities (isolated molecules, 298.15 K, machine-learned potential, ±0.02 eV)**

OCc1ccc(S)nc1:

| ion formed | atom | proton affinity (eV) |
| --- | --- | --- |
| OCc1ccc(S)[nH+]c1 | N | 9.708 |
| OCc1ccc([SH2+])nc1 | S | 8.229 |
| [OH2+]Cc1ccc(S)nc1 | O | 8.131 |

CCc1ccccc1N:

| ion formed | atom | proton affinity (eV) |
| --- | --- | --- |
| CCc1ccccc1[NH3+] | N | 9.237 |